## Computed isomers of C8H11NOS (gas phase, 298.15 K, ±2 kJ/mol)

isomer: relative enthalpy (kJ/mol)
Nc1ccc(C[C@@H](O)S)cc1: 0
CC(=O)N(C)Cc1cccs1: 12
CN(C)C(=O)Cc1cccs1: 23
NCCC(=O)Cc1cccs1: 42
NC/C=C(\O)Cc1cccs1: 71
CS/C=C/C=C/C=C/C(N)=O: 88
OCC/C=N/Cc1cccs1: 99
CN(/C=C/c1cccs1)CO: 107
N#CCC(=O)SCC1CCC1: 110
C=C[C@@H](CC#N)O/C=C\SC: 199
C#C/C=C\N[C@@H](C=C)[S@@](C)=O: 360
C#C[C@@H](C=C)N/C=C\[S@](C)=O: 383